Distorted molecules, calculated positions (Å) and forces (eV/Å, ±0.009). Atoms in the order of the SMILES, hydrogens last

CS(=O)(=O)C(=O)CC(=O)c1cccs1

Energy above the relaxed shape: 5.80 eV

atom x y z Fx Fy Fz
C1 -0.07 -0.39 -3.39 1.81 8.12 -6.57
S2 -0.08 1.08 -2.38 8.58 -9.92 1.13
O3 -1.21 1.24 -1.73 -10.83 1.39 5.00
O4 0.58 2.13 -2.87 3.71 5.96 -4.00
C5 1.11 0.18 -1.02 -2.57 7.19 0.54
O6 1.55 -0.85 -1.24 2.01 -4.72 -0.58
C7 1.30 1.15 0.17 10.04 -5.92 1.53
C8 1.46 0.33 1.63 3.64 -1.08 -3.40
O9 2.70 0.02 1.92 -6.08 1.02 0.15
C10 0.10 -0.23 2.06 12.07 -0.77 4.05
C11 -1.05 -0.12 1.61 -5.50 4.01 -6.73
C12 -1.94 -0.79 2.33 -5.01 -1.36 1.77
C13 -1.40 -1.42 3.41 -3.25 -1.52 0.57
S14 0.21 -1.30 3.47 2.17 1.17 -0.53
H15 0.92 -0.52 -3.91 -1.12 -0.15 1.09
H16 -0.74 0.17 -4.28 1.32 -1.84 1.68
H17 -0.58 -1.15 -3.08 -2.88 -4.81 2.38
H18 0.62 1.75 0.35 -6.62 6.05 0.62
H19 2.45 1.72 0.16 -3.50 -1.64 -0.44
H20 -1.34 0.51 0.68 0.59 -1.10 1.67
H21 -3.04 -0.73 2.13 1.11 -0.33 0.24
H22 -1.97 -2.02 4.11 0.32 0.24 -0.18

CC(C)CNC(=O)Cc1ccc(N)cc1

Energy above the relaxed shape: 2.34 eV

atom x y z Fx Fy Fz
C1 -0.96 -2.37 -0.85 0.01 0.00 -0.04
C2 0.42 -2.49 -1.48 -0.02 0.00 0.13
C3 0.41 -3.49 -2.63 0.04 0.04 -0.04
C4 0.92 -1.14 -1.99 0.00 -0.17 -0.34
N5 1.04 -0.14 -0.94 2.01 -0.70 0.73
C6 2.13 -0.10 -0.14 4.33 -3.71 -1.38
O7 3.39 -1.04 -0.35 -6.85 4.92 0.99
C8 2.10 0.93 0.99 0.59 -0.58 -0.22
C9 0.75 1.52 1.30 -0.10 -0.07 -0.13
C10 -0.17 0.82 2.08 -0.03 -0.04 0.02
C11 -1.44 1.32 2.32 0.01 -0.02 0.01
C12 -1.83 2.55 1.80 -0.01 0.03 0.00
N13 -3.12 3.03 1.99 0.03 0.02 0.01
C14 -0.91 3.26 1.02 -0.01 0.01 0.01
C15 0.36 2.75 0.78 0.01 -0.01 -0.04
H16 -1.69 -2.04 -1.58 -0.01 0.00 0.00
H17 -1.29 -3.34 -0.46 0.00 0.01 0.00
H18 -0.96 -1.66 -0.02 -0.02 0.00 0.03
H19 1.14 -2.83 -0.73 0.02 0.04 -0.03
H20 1.40 -3.59 -3.07 -0.01 0.00 0.02
H21 -0.27 -3.16 -3.42 -0.01 -0.01 -0.01
H22 0.08 -4.47 -2.30 0.00 0.01 0.01
H23 1.90 -1.25 -2.45 0.02 0.03 0.10
H24 0.23 -0.75 -2.74 -0.03 0.03 0.03
H25 0.25 0.42 -0.69 -0.08 0.16 0.14
H26 2.80 1.72 0.70 0.03 -0.01 0.01
H27 2.52 0.44 1.86 0.04 0.03 0.00
H28 0.11 -0.14 2.50 0.00 0.00 -0.01
H29 -2.13 0.75 2.93 0.00 0.00 0.00
H30 -3.57 2.69 2.82 0.00 0.00 -0.01
H31 -3.21 4.03 1.92 0.00 -0.04 0.00
H32 -1.19 4.22 0.60 0.01 0.00 0.00
H33 1.05 3.32 0.17 0.00 0.01 -0.01